**Calculated reaction thermochemistry (gas phase, 298.15 K, ±3 kJ/mol)**

reaction	type	ΔH (kJ/mol)
Fc1scnc1C(F)F + chlorine, ClCl -> Fc1sc(Cl)nc1C(F)F + hydrogen chloride, Cl	chlorination of the aromatic ring	-109
Fc1scnc1C(F)F + nitric acid, O[N+](=O)[O-] -> O=[N+]([O-])c1nc(C(F)F)c(F)s1 + water, O	nitration of the aromatic ring with nitric acid	-94